**Tautomers (computed, isolated molecules, 298.15 K, ±0.2 to 0.8 kcal/mol)**

| tautomer A | tautomer B | ΔH (A to B) (kcal/mol) | ΔG (A to B) (kcal/mol) |
| --- | --- | --- | --- |
| COC(=O)C(Nc1ccc([N+](=O)[O-])cc1)=C(O)O | COC(=O)C(Nc1ccc([N+](=O)[O-])cc1)C(=O)O | -4.7 | -5.8 |
| COC(=O)C(=Nc1ccc([N+](=O)[O-])cc1)C(O)O | COC(=O)C(Nc1ccc([N+](=O)[O-])cc1)C(=O)O | -24.4 | -24.4 |
| COC(O)C(=Nc1ccc([N+](=O)[O-])cc1)C(=O)O | COC(=O)C(Nc1ccc([N+](=O)[O-])cc1)C(=O)O | -21.7 | -22.3 |
| COC(O)=C(Nc1ccc([N+](=O)[O-])cc1)C(=O)O | COC(=O)C(Nc1ccc([N+](=O)[O-])cc1)C(=O)O | -7.6 | -8.8 |
| CC(Cl)=NO | CC(Cl)N=O | 18.6 | 18.1 |
| CC(=O)CC(N)C=C(O)O | CC(=O)CC(N)CC(=O)O | -20.8 | -20.5 |
| CC(O)=CC(N)CC(=O)O | CC(=O)CC(N)CC(=O)O | -7.2 | -7.6 |
| CC(O)=CC(N)C=C(O)O | CC(=O)CC(N)CC(=O)O | -35.9 | -35.8 |
| C=C(O)CC(N)C=C(O)O | CC(=O)CC(N)CC(=O)O | -32.7 | -33.5 |
| C=C(O)Oc1cc2cccc(C(C)C)c2[nH]1 | CC(=O)Oc1cc2cccc(C(C)C)c2[nH]1 | -26.6 | -27.0 |
| CC(=O)ON=c1nncc[nH]1 | CC(=O)ONc1nccnn1 | -11.9 | -12.1 |
| C=C(O)ON=c1nccn[nH]1 | CC(=O)ONc1nccnn1 | -24.9 | -25.3 |
| C=C(O)ON=c1nncc[nH]1 | CC(=O)ONc1nccnn1 | -34.5 | -34.8 |
| C=C(O)ONc1nccnn1 | CC(=O)ONc1nccnn1 | -24.3 | -25.3 |
| CC(O)=CNC(=O)c1ccccc1 | CC(=O)CNC(=O)c1ccccc1 | -7.1 | -8.7 |
| CC(O)=CN=C(O)c1ccccc1 | CC(=O)CNC(=O)c1ccccc1 | -18.1 | -19.1 |
| CC(=O)CN=C(O)c1ccccc1 | CC(=O)CNC(=O)c1ccccc1 | -13.2 | -14.5 |
| C=C(O)CNC(=O)c1ccccc1 | CC(=O)CNC(=O)c1ccccc1 | -10.5 | -12.1 |